Proton affinities of CC(=O)Oc1cc(O)no1, computed (gas phase, 298.15 K, ±0.02 eV)

ion formed,atom,proton affinity (eV)
CC(=O)Oc1cc(O)[nH+]o1,N,9.065
CC(=[OH+])Oc1cc(O)no1,O,8.123
CC(=O)Oc1cc([OH2+])no1,O,7.129